Computed forces (kJ/mol/Å, ±0.9) and positions (Å), distorted molecules. Atoms in the order of the SMILES, hydrogens last

# C=C(C)/C(=C/CO)C1CC1

Energy above the relaxed shape: 114.0 kJ/mol

Forces:
C1 30.2 -132.2 -263.5
C2 10.6 221.8 157.0
C3 118.5 -31.5 160.6
C4 -63.1 -214.8 120.4
C5 129.4 55.7 -193.2
C6 23.0 -393.4 73.0
O7 25.6 412.2 -70.5
C8 -104.4 383.9 75.7
C9 -28.5 81.1 -213.4
C10 -200.1 -270.4 -89.5
H11 -4.0 39.3 54.2
H12 -38.6 30.6 77.3
H13 -9.9 -36.5 17.3
H14 -85.8 -5.8 -23.3
H15 21.3 -19.0 -186.5
H16 -82.8 22.9 76.0
H17 16.7 -28.2 11.5
H18 43.9 65.0 79.9
H19 -94.2 -102.7 -58.0
H20 71.9 0.1 41.6
H21 44.8 -29.8 11.8
H22 42.1 -81.3 98.2
H23 49.0 42.6 51.9
H24 84.6 -9.6 -8.5

Positions:
C1 0.192 0.163 2.613
C2 -0.498 0.461 1.473
C3 -1.706 1.429 1.632
C4 0.023 0.221 0.109
C5 -0.709 0.652 -0.923
C6 -0.277 0.623 -2.387
O7 -0.433 1.783 -3.024
C8 1.168 -0.814 0.003
C9 1.015 -2.196 0.506
C10 1.191 -1.781 -1.024
H11 1.022 -0.532 2.460
H12 -0.100 0.430 3.589
H13 -1.502 2.409 1.173
H14 -2.544 0.974 1.156
H15 -1.911 1.572 2.762
H16 -1.487 1.373 -0.868
H17 0.758 0.297 -2.461
H18 -0.869 -0.133 -2.991
H19 0.169 2.467 -2.629
H20 2.088 -0.298 0.166
H21 0.013 -2.475 0.809
H22 1.922 -2.597 0.851
H23 0.299 -1.985 -1.644
H24 2.073 -2.072 -1.531

Bond to hydrogen, length, relaxed length, force on H away from its neighbour:
C1–H11 1.093 1.079 -35.6
C1–H12 1.053 1.081 90.1
C3–H13 1.101 1.092 -41.5
C3–H14 1.066 1.090 80.3
C3–H15 1.157 1.086 -188.2
C5–H16 1.062 1.084 80.1
C6–H17 1.088 1.090 23.6
C6–H18 1.134 1.091 -108.8
O7–H19 0.993 0.958 -150.9
C8–H20 1.067 1.084 68.4
C9–H21 1.083 1.080 -30.5
C9–H22 1.050 1.080 99.7
C10–H23 1.105 1.079 -76.5
C10–H24 1.058 1.079 77.2

# CC#C/C=C(\O)CBr

Energy above the relaxed shape: 126.0 kJ/mol

Forces:
C1 -1.8 -10.3 -0.6
C2 -21.6 11.8 -25.7
C3 -154.1 251.7 -241.0
C4 -282.7 -1019.5 29.7
C5 334.7 325.4 244.9
O6 87.1 126.9 51.9
C7 -22.2 -16.7 -9.2
Br8 0.2 -1.2 -7.3
H9 -1.1 0.5 -0.5
H10 -1.8 -0.1 -0.5
H11 1.0 -2.5 1.8
H12 53.7 331.2 -50.9
H13 13.0 2.1 12.4
H14 -0.5 -2.4 -0.8
H15 -4.0 3.1 -4.4

Positions:
C1 -1.991 1.153 -2.514
C2 -1.255 0.390 -1.511
C3 -0.664 -0.273 -0.687
C4 0.109 -0.768 0.269
C5 0.989 -0.341 1.054
O6 1.268 0.974 0.930
C7 1.800 -1.013 2.092
Br8 1.230 -0.472 3.883
H9 -1.866 0.713 -3.501
H10 -3.054 1.173 -2.280
H11 -1.633 2.181 -2.552
H12 -0.104 -2.031 0.457
H13 0.678 1.339 0.257
H14 1.685 -2.088 2.048
H15 2.844 -0.727 2.024

Bond to hydrogen, length, relaxed length, force on H away from its neighbour:
C1–H9 1.088 1.088 0.1
C1–H10 1.089 1.089 1.6
C1–H11 1.089 1.089 -2.1
C4–H12 1.295 1.078 -339.4
O6–H13 0.967 0.967 -15.8
C7–H14 1.082 1.082 2.5
C7–H15 1.085 1.085 -2.8

# CC#CCC(=O)NCF

Energy above the relaxed shape: 71.7 kJ/mol

Forces:
C1 3.6 -2.6 0.6
C2 -1.9 2.1 -3.6
C3 1.1 -2.3 0.7
C4 0.1 -2.5 -1.2
C5 -21.3 48.2 3.3
O6 7.3 -14.8 7.3
N7 71.8 -32.2 -114.1
C8 162.5 100.4 41.8
F9 -346.3 -156.1 96.2
H10 0.1 1.1 0.0
H11 -2.2 0.2 -0.2
H12 -0.5 0.7 0.7
H13 -0.2 0.5 0.5
H14 -0.2 -0.7 -1.2
H15 6.5 -2.6 2.9
H16 54.2 33.2 -19.4
H17 65.7 27.5 -14.3

Positions:
C1 0.861 -1.250 2.958
C2 0.205 -0.331 2.034
C3 -0.346 0.442 1.288
C4 -0.994 1.358 0.354
C5 -0.807 1.046 -1.127
O6 -1.317 1.748 -1.973
N7 -0.062 -0.062 -1.414
C8 0.278 -0.395 -2.745
F9 1.754 0.256 -3.164
H10 0.615 -2.283 2.717
H11 1.943 -1.136 2.913
H12 0.541 -1.055 3.979
H13 -2.069 1.389 0.526
H14 -0.627 2.374 0.497
H15 0.374 -0.544 -0.647
H16 -0.469 0.022 -3.412
H17 0.368 -1.472 -2.855

Bond to hydrogen, length, relaxed length, force on H away from its neighbour:
C1–H10 1.089 1.089 -1.1
C1–H11 1.089 1.089 -2.2
C1–H12 1.088 1.088 0.9
C4–H13 1.089 1.089 0.3
C4–H14 1.090 1.090 -0.9
N7–H15 1.005 1.005 6.3
C8–H16 1.085 1.085 -12.6
C8–H17 1.086 1.086 -20.4

# CCC(O)(O)[C@@H]1CO1

Energy above the relaxed shape: 172.4 kJ/mol

Forces:
C1 -91.9 -344.0 -701.8
C2 140.7 196.0 143.6
C3 -16.1 -33.6 -2.4
O4 -1.7 0.9 2.9
O5 -2.8 -1.6 0.7
C6 -3.0 3.9 5.4
C7 1.1 2.8 -2.7
O8 -5.6 -0.4 1.4
H9 51.4 -118.1 181.6
H10 -163.1 105.8 86.9
H11 18.9 122.9 288.5
H12 -22.5 -19.0 4.5
H13 91.7 86.4 -4.0
H14 1.6 0.0 -0.8
H15 3.0 0.3 -2.4
H16 -2.1 -1.1 -2.3
H17 0.8 -0.3 0.4
H18 -0.2 -0.8 0.5

Positions:
C1 -2.084 -0.704 0.868
C2 -1.020 0.202 0.527
C3 0.316 -0.360 0.067
O4 0.155 -0.838 -1.237
O5 0.782 -1.383 0.923
C6 1.403 0.692 0.113
C7 1.554 1.646 -0.977
O8 2.436 0.517 -0.857
H9 -1.905 -1.617 1.317
H10 -3.069 -0.391 0.858
H11 -2.248 -1.322 -0.394
H12 -1.296 1.004 -0.159
H13 -0.873 0.643 1.514
H14 1.047 -0.953 -1.588
H15 0.194 -2.135 0.809
H16 1.755 0.945 1.106
H17 0.871 1.594 -1.814
H18 2.022 2.603 -0.787

Bond to hydrogen, length, relaxed length, force on H away from its neighbour:
C1–H9 1.033 1.090 192.2
C1–H10 1.034 1.088 186.6
C1–H11 1.415 1.087 -313.2
C2–H12 1.091 1.091 -11.1
C2–H13 1.091 1.091 43.7
O4–H14 0.965 0.965 1.8
O5–H15 0.961 0.961 -1.8
C6–H16 1.083 1.083 -3.0
C7–H17 1.082 1.082 -0.8
C7–H18 1.082 1.082 -0.7

# C[S@@](=O)[C@@H]1C(=O)OC[C@H]1CC(=O)O

Energy above the relaxed shape: 153.9 kJ/mol

Forces:
C1 99.3 -136.6 32.3
S2 -474.0 679.8 -252.8
O3 460.4 -612.3 320.7
C4 -163.3 21.3 -105.9
C5 69.2 89.9 -27.0
O6 -23.3 -25.9 3.3
O7 -90.0 -80.8 26.1
C8 628.8 461.6 -310.9
C9 100.1 238.1 53.6
C10 71.8 -111.6 47.7
C11 -178.5 112.4 195.6
O12 257.2 58.0 -213.8
O13 -72.5 -174.6 194.2
H14 -39.9 65.2 -18.5
H15 -60.4 4.0 13.2
H16 -25.9 -2.1 -61.3
H17 118.2 -138.5 67.7
H18 -97.2 -12.5 11.2
H19 -449.5 -430.0 265.7
H20 -4.2 -59.5 -16.6
H21 -2.1 56.6 -72.4
H22 -76.8 -105.7 -8.8
H23 -47.5 103.4 -143.5

Positions:
C1 2.664 1.919 -0.271
S2 2.020 0.287 -0.868
O3 2.766 -0.721 -0.336
C4 0.416 0.349 0.081
C5 0.608 0.367 1.575
O6 0.937 1.321 2.233
O7 0.464 -0.852 2.086
C8 0.103 -1.831 1.065
C9 -0.374 -1.024 -0.149
C10 -1.861 -0.746 -0.091
C11 -2.399 -0.056 -1.288
O12 -1.837 0.510 -2.147
O13 -3.723 0.101 -1.213
H14 2.001 2.667 -0.636
H15 3.670 2.000 -0.728
H16 2.768 1.927 0.832
H17 -0.200 1.252 -0.309
H18 1.090 -2.290 0.818
H19 -0.550 -2.450 1.366
H20 -0.072 -1.391 -1.117
H21 -2.155 -0.361 0.902
H22 -2.312 -1.706 -0.080
H23 -3.962 0.674 -1.906

Bond to hydrogen, length, relaxed length, force on H away from its neighbour:
C1–H14 1.064 1.088 77.0
C1–H15 1.108 1.087 -60.0
C1–H16 1.108 1.087 -63.5
C4–H17 1.161 1.088 -193.2
C8–H18 1.116 1.086 -83.3
C8–H19 0.949 1.087 674.2
C9–H20 1.078 1.089 34.0
C10–H21 1.105 1.092 -44.8
C10–H22 1.061 1.092 128.2
O13–H23 0.930 0.967 182.8

# CS/C=C\Br

Energy above the relaxed shape: 81.3 kJ/mol

Forces:
C1 -341.7 -3.1 33.7
S2 -144.7 126.1 246.3
C3 55.5 229.8 30.1
C4 140.9 -488.2 -483.2
Br5 48.3 99.8 -5.1
H6 39.8 8.3 -157.2
H7 170.2 57.1 -13.9
H8 121.3 -156.6 164.8
H9 28.2 84.5 -21.8
H10 -117.7 42.3 206.4

Positions:
C1 -0.442 1.296 1.236
S2 -0.420 -0.515 0.858
C3 0.272 -0.414 -0.631
C4 0.539 -1.414 -1.360
Br5 -0.160 -3.208 -0.951
H6 -0.963 1.343 2.258
H7 0.515 1.652 1.432
H8 -1.027 1.961 0.444
H9 0.638 0.526 -0.954
H10 1.110 -1.469 -2.371

Bond to hydrogen, length, relaxed length, force on H away from its neighbour:
C1–H6 1.148 1.087 -157.7
C1–H7 1.040 1.087 173.6
C1–H8 1.188 1.087 -257.2
C3–H9 1.059 1.083 91.4
C4–H10 1.162 1.076 -239.3

# CC(=O)[C@@H]1C(=O)OC[C@H]1[SiH3]

Energy above the relaxed shape: 44.0 kJ/mol

Forces:
C1 -106.1 -135.5 48.9
C2 0.1 -133.0 17.6
O3 -6.0 120.0 38.3
C4 -50.4 64.5 -103.4
C5 415.8 -436.3 -192.4
O6 -381.8 409.4 131.5
O7 -75.5 9.6 168.1
C8 118.4 19.3 -97.1
C9 -173.9 -50.3 -119.1
Si10 105.9 50.9 15.6
H11 33.6 -11.4 30.5
H12 -35.7 45.4 -32.4
H13 88.6 64.0 -59.3
H14 65.5 51.8 46.6
H15 -3.9 -14.7 51.0
H16 -22.5 -31.9 23.8
H17 92.3 50.1 28.9
H18 -9.0 -22.2 27.3
H19 -5.2 -3.2 -7.2
H20 -50.1 -46.4 -17.0

Positions:
C1 -1.463 0.765 2.320
C2 -1.101 -0.182 1.205
O3 -1.441 -1.359 1.142
C4 -0.170 0.346 0.153
C5 -0.919 1.384 -0.762
O6 -1.668 2.159 -0.415
O7 -0.508 1.198 -2.088
C8 0.488 0.184 -2.106
C9 0.391 -0.655 -0.820
Si10 1.929 -1.534 -0.319
H11 -0.573 1.041 2.862
H12 -1.857 1.678 1.926
H13 -2.217 0.255 2.986
H14 0.595 0.921 0.627
H15 0.354 -0.359 -3.052
H16 1.456 0.715 -2.205
H17 -0.447 -1.397 -1.001
H18 1.704 -2.309 0.890
H19 2.444 -2.399 -1.393
H20 2.989 -0.481 -0.010

Bond to hydrogen, length, relaxed length, force on H away from its neighbour:
C1–H11 1.078 1.090 40.2
C1–H12 1.070 1.090 63.8
C1–H13 1.128 1.085 -123.2
C4–H14 1.068 1.095 95.5
C8–H15 1.099 1.085 -36.2
C8–H16 1.109 1.092 -37.1
C9–H17 1.134 1.093 -105.6
Si10–H18 1.454 1.473 35.9
Si10–H19 1.472 1.477 5.3
Si10–H20 1.526 1.479 -70.3

# F[C@@H]1C=CCOO1

Energy above the relaxed shape: 402.6 kJ/mol

Forces:
F1 -11.0 81.7 -98.0
C2 98.0 -206.4 244.5
C3 -351.1 99.8 -193.9
C4 103.8 -422.6 -319.6
C5 -2522.2 97.7 -251.2
O6 -104.5 157.4 92.1
O7 264.1 -27.5 98.2
H8 92.6 166.6 -8.5
H9 0.9 67.2 28.5
H10 79.3 222.1 249.3
H11 2223.7 -279.1 101.2
H12 126.3 43.2 57.4

Positions:
F1 -0.638 0.519 -2.294
C2 -1.015 0.122 -1.086
C3 -0.282 0.984 0.037
C4 0.520 0.633 1.001
C5 1.140 -0.748 0.807
O6 0.846 -1.354 -0.634
O7 -0.733 -1.231 -0.924
H8 -2.135 -0.091 -0.996
H9 -0.773 1.934 0.038
H10 0.812 1.118 1.826
H11 1.937 -0.854 0.822
H12 0.469 -1.477 1.320

Bond to hydrogen, length, relaxed length, force on H away from its neighbour:
C2–H8 1.144 1.091 -122.4
C3–H9 1.069 1.079 59.3
C4–H10 1.001 1.081 336.4
C5–H11 0.804 1.091 2242.6
C5–H12 1.116 1.094 -77.8